Calculated enthalpies of isomers of C15H27NO3S (isolated molecules, 298.15 K, ±0.3 kcal/mol):

isomer,relative enthalpy (kcal/mol)
O=S(=O)(C1CCCCC1)[C@@H]1[C@@H](CCO)[C@H]2CCNC[C@@H]21,0.0
O=S(=O)(C1CCCCC1)[C@@H]1[C@H](CCO)[C@@H]2CCNC[C@H]21,0.9
O=S(=O)(C1CCCCC1)[C@@H]1[C@@H]2CNCC[C@H]2[C@@H]1CCO,1.0
O=S(=O)(C1CCCCC1)[C@@H]1[C@@H]2CNCC[C@@H]2[C@@H]1CCO,1.4